# Vibrations (calculated, isolated molecules, harmonic)

## C#C/C=C\C=N\CF, C6H6FN

Vibrational wavenumbers, cm⁻¹: 70, 82, 164, 189, 237, 312, 341, 402, 526, 635, 653, 661, 692, 786, 933, 980, 994, 1021, 1074, 1110, 1152, 1236, 1291, 1357, 1410, 1440, 1502, 1636, 1695, 2156, 3069, 3122, 3123, 3182, 3205, 3463
Zero-point energy: 2.845 eV
Entropy at 298.15 K (vibrations below 60 cm^-1 counted as 60): 376.7 J/(mol K)
Rotational constants (GHz): 3.909, 1.035, 0.823

## CCO[C@@H]1CC[C@H]1S(=O)(=O)CCc1cc(SC)ccn1, C14H21NO3S2

Vibrational wavenumbers, cm⁻¹: 20, 25, 43, 46, 53, 69, 87, 111, 128, 149, 153, 179, 192, 200, 213, 245, 248, 260, 280, 306, 315, 361, 384, 411, 434, 439, 458, 471, 516, 529, 553, 632, 695, 710, 721, 730, 750, 762, 816, 831, 835, 846, 882, 889, 933, 943, 947, 958, 978, 983, 988, 993, 1006, 1010, 1039, 1066, 1075, 1112, 1119, 1141, 1145, 1152, 1164, 1175, 1191, 1202, 1221, 1243, 1248, 1250, 1275, 1279, 1291, 1306, 1312, 1314, 1338, 1354, 1361, 1369, 1371, 1405, 1437, 1445, 1452, 1468, 1478, 1481, 1492, 1493, 1495, 1508, 1510, 1538, 1588, 1627, 2994, 3033, 3044, 3047, 3049, 3060, 3066, 3087, 3092, 3113, 3118, 3127, 3128, 3133, 3142, 3144, 3153, 3160, 3169, 3196, 3228
Zero-point energy: 9.207 eV
Entropy at 298.15 K (vibrations below 60 cm^-1 counted as 60): 630.2 J/(mol K)
Rotational constants (GHz): 0.349, 0.237, 0.201

## CC[C@@]1(F)C[C@@](CC)(NO)O[C@](F)(OCNC(C)=O)C1, C12H22F2N2O4

Vibrational wavenumbers, cm⁻¹: 26, 35, 42, 58, 61, 69, 80, 89, 110, 120, 151, 162, 191, 209, 214, 238, 248, 259, 294, 308, 314, 325, 332, 352, 382, 413, 426, 456, 464, 492, 514, 538, 562, 589, 606, 616, 635, 662, 674, 769, 790, 794, 816, 828, 878, 891, 900, 915, 963, 975, 990, 998, 1012, 1020, 1039, 1054, 1060, 1072, 1082, 1102, 1124, 1125, 1147, 1168, 1199, 1216, 1247, 1256, 1269, 1288, 1294, 1302, 1330, 1346, 1353, 1378, 1381, 1389, 1397, 1400, 1411, 1422, 1427, 1442, 1476, 1476, 1477, 1488, 1491, 1495, 1498, 1501, 1510, 1515, 1517, 1529, 1547, 1771, 3040, 3043, 3050, 3052, 3070, 3082, 3088, 3095, 3108, 3110, 3122, 3123, 3124, 3132, 3138, 3141, 3152, 3170, 3187, 3506, 3653, 3828
Zero-point energy: 9.601 eV
Entropy at 298.15 K (vibrations below 60 cm^-1 counted as 60): 646.3 J/(mol K)
Rotational constants (GHz): 0.484, 0.229, 0.200

## CC[C@@]1(F)C[C@](CC)(NO)O[C@@](F)(OCNC(C)=O)C1, C12H22F2N2O4

Vibrational wavenumbers, cm⁻¹: 28, 32, 57, 59, 73, 81, 100, 111, 118, 158, 166, 175, 193, 202, 219, 238, 260, 273, 293, 318, 322, 346, 350, 367, 398, 434, 450, 471, 481, 488, 504, 516, 556, 587, 622, 645, 660, 670, 697, 785, 796, 802, 812, 816, 826, 865, 892, 917, 960, 963, 985, 994, 1006, 1010, 1052, 1061, 1065, 1074, 1080, 1096, 1106, 1121, 1141, 1197, 1208, 1226, 1242, 1261, 1270, 1282, 1317, 1328, 1345, 1355, 1362, 1371, 1381, 1388, 1409, 1415, 1419, 1424, 1430, 1439, 1461, 1471, 1481, 1493, 1494, 1497, 1501, 1508, 1515, 1517, 1517, 1517, 1537, 1768, 3045, 3048, 3049, 3053, 3057, 3068, 3084, 3089, 3104, 3111, 3121, 3124, 3125, 3125, 3130, 3141, 3143, 3174, 3178, 3543, 3602, 3726
Zero-point energy: 9.617 eV
Entropy at 298.15 K (vibrations below 60 cm^-1 counted as 60): 632.5 J/(mol K)
Rotational constants (GHz): 0.427, 0.239, 0.213

## C#CN1CC[C@@H](OC(C)=O)C1, C8H11NO2

Vibrational wavenumbers, cm⁻¹: 25, 54, 79, 115, 133, 164, 184, 239, 326, 399, 403, 447, 507, 554, 554, 611, 644, 665, 706, 825, 883, 889, 924, 946, 1000, 1009, 1049, 1074, 1087, 1132, 1172, 1195, 1207, 1252, 1279, 1282, 1322, 1336, 1369, 1384, 1399, 1416, 1480, 1482, 1488, 1516, 1531, 1799, 2188, 3026, 3055, 3066, 3072, 3110, 3111, 3128, 3140, 3141, 3182, 3473
Zero-point energy: 4.911 eV
Entropy at 298.15 K (vibrations below 60 cm^-1 counted as 60): 442.0 J/(mol K)
Rotational constants (GHz): 1.812, 0.723, 0.633